Bond dissociation enthalpies of N#Cc1cc2ccc(Cl)cc2o1, calculated (gas phase, 298.15 K, from a machine-learned potential, ±0.5 kcal/mol)

bond: radicals formed, bond dissociation enthalpy (kcal/mol)
C-Cl: N#Cc1cc2cc[c]cc2o1 + chlorine atom ([Cl]), 96.4
C-H: N#Cc1cc2[c]cc(Cl)cc2o1 + hydrogen atom ([H]), 114.2
C-H: N#Cc1cc2c[c]c(Cl)cc2o1 + hydrogen atom ([H]), 115.2
C-H: N#Cc1cc2ccc(Cl)[c]c2o1 + hydrogen atom ([H]), 117.4
C-H: N#Cc1[c]c2ccc(Cl)cc2o1 + hydrogen atom ([H]), 121.3
C-C: [C]#N + Clc1ccc2c[c]oc2c1, 137.3